**Geometry and vibrations, calculated (isolated molecules, Å, at the energy minimum)**

**C(/COC1CCCCC1)=N\c1cnccn1, C12H17N3O**

Vibrational wavenumbers, cm⁻¹: 16, 22, 43, 73, 104, 124, 148, 200, 218, 226, 268, 335, 354, 408, 424, 438, 462, 484, 496, 546, 610, 625, 692, 774, 798, 812, 860, 862, 871, 898, 904, 916, 945, 960, 983, 988, 1032, 1047, 1052, 1067, 1079, 1082, 1097, 1128, 1145, 1168, 1184, 1186, 1204, 1220, 1256, 1273, 1279, 1290, 1294, 1319, 1339, 1343, 1354, 1372, 1386, 1387, 1397, 1400, 1424, 1443, 1488, 1492, 1495, 1500, 1502, 1505, 1514, 1568, 1625, 1706, 2953, 2965, 3019, 3021, 3027, 3031, 3036, 3066, 3079, 3080, 3084, 3087, 3091, 3094, 3179, 3196, 3200
Zero-point energy: 176.9 kcal/mol
Entropy at 298.15 K (vibrations below 60 cm^-1 counted as 60): 508.6 J/(mol K)
Rotational constants (GHz): 2.134, 0.153, 0.147

33
C(/COC1CCCCC1)=N\c1cnccn1 C12H17N3O
H 3.796 -1.945 -2.282
H 1.322 -1.121 -2.240
H -6.690 0.038 3.677
H 2.395 -1.941 -0.082
C -0.448 0.790 -0.142
C 4.095 -0.921 -2.039
H -0.810 0.773 -1.172
C 1.773 0.044 -0.514
H 4.838 -1.485 -0.087
N -3.577 0.762 2.644
H 2.085 1.073 -0.280
H 3.438 1.076 -2.481
N -6.104 -0.002 1.694
C -1.593 0.550 0.785
O 0.521 -0.200 0.114
H 1.012 0.598 -2.461
H -5.234 0.066 -0.183
H -4.443 0.734 4.517
C -4.615 0.570 3.462
N -2.790 0.742 0.396
C 1.708 -0.120 -2.026
C 2.764 -0.927 0.095
C 4.149 -0.762 -0.523
H -0.032 1.787 0.060
H 2.794 -0.777 1.174
C -5.864 0.186 2.996
H -1.350 0.224 1.797
H 5.084 -0.766 -2.472
C -5.077 0.197 0.878
C -3.811 0.562 1.350
C 3.092 0.051 -2.648
H 3.032 -0.087 -3.728
H 4.538 0.231 -0.280

**CN(C)CO[C@H]1C[C@H](OC(F)(F)F)Oc2cc(S(N)(=O)=O)oc21, C11H15F3N2O6S**

Vibrational wavenumbers, cm⁻¹: 6, 23, 28, 35, 39, 60, 76, 95, 105, 129, 146, 165, 184, 226, 228, 235, 254, 272, 280, 306, 319, 349, 378, 398, 412, 433, 441, 445, 466, 503, 520, 529, 538, 545, 580, 611, 624, 642, 653, 661, 705, 715, 765, 804, 848, 864, 885, 894, 919, 951, 964, 999, 1033, 1053, 1077, 1084, 1088, 1100, 1106, 1124, 1126, 1139, 1181, 1195, 1208, 1221, 1226, 1242, 1265, 1274, 1280, 1292, 1336, 1356, 1357, 1369, 1384, 1404, 1413, 1438, 1442, 1446, 1473, 1476, 1486, 1489, 1502, 1514, 1520, 1530, 1554, 1591, 1681, 2994, 2997, 3002, 3021, 3078, 3082, 3085, 3091, 3122, 3127, 3140, 3143, 3283, 3542, 3665
Zero-point energy: 178.3 kcal/mol
Entropy at 298.15 K (vibrations below 60 cm^-1 counted as 60): 654.3 J/(mol K)
Rotational constants (GHz): 0.262, 0.172, 0.115

38
CN(C)CO[C@H]1C[C@H](OC(F)(F)F)Oc2cc(S(N)(=O)=O)oc21 C11H15F3N2O6S
O 0.474 2.650 1.318
C -0.130 -3.578 0.595
H 3.641 0.648 -3.200
H 0.679 -3.284 -0.071
C -1.122 0.349 0.207
H -0.634 -1.727 -1.146
H 3.234 2.115 0.474
H -1.246 0.834 2.277
C -1.560 1.286 1.336
H -2.510 -4.684 1.008
H -3.463 -3.349 0.351
H -2.497 -3.108 1.820
C 2.418 0.354 -0.516
C -1.470 -1.906 -0.469
H 0.021 -3.084 1.561
N -1.410 -3.240 -0.008
C 1.022 1.651 0.571
C 2.392 1.498 0.219
O -1.372 3.202 -0.004
N 3.574 -0.306 -2.878
C -0.931 2.661 1.246
C 0.332 0.615 0.036
H -1.251 3.313 2.053
O 1.182 -0.196 -0.654
H -0.082 -4.655 0.745
C -2.527 -3.608 0.845
O -1.396 -0.966 0.628
O 3.590 -1.869 -1.010
H 2.799 -0.825 -3.262
C -1.008 4.468 -0.298
H -2.416 -1.738 -0.992
F 0.235 4.544 -0.767
O 4.906 0.258 -0.898
F -1.086 5.279 0.758
F -1.825 4.918 -1.235
H -2.642 1.388 1.346
S 3.752 -0.482 -1.270
H -1.674 0.574 -0.713

**CN(c1cccnc1)[C@H]1CC[C@H](C#CNO)[C@]2(C#N)CCC[C@@H]12, C18H22N4O**

Vibrational wavenumbers, cm⁻¹: 16, 21, 32, 54, 63, 71, 92, 103, 122, 130, 137, 171, 188, 202, 217, 233, 265, 274, 296, 304, 346, 356, 374, 411, 423, 429, 453, 480, 498, 511, 527, 544, 586, 602, 615, 634, 652, 690, 697, 723, 763, 774, 804, 807, 848, 870, 893, 900, 914, 922, 925, 933, 984, 999, 1008, 1016, 1021, 1026, 1047, 1056, 1071, 1086, 1095, 1120, 1134, 1143, 1150, 1153, 1159, 1204, 1218, 1219, 1234, 1241, 1260, 1265, 1274, 1294, 1307, 1320, 1327, 1338, 1344, 1355, 1363, 1368, 1375, 1378, 1383, 1393, 1408, 1427, 1467, 1473, 1477, 1494, 1499, 1501, 1502, 1511, 1521, 1523, 1539, 1607, 1635, 2272, 2312, 3005, 3007, 3045, 3052, 3056, 3057, 3064, 3065, 3068, 3075, 3106, 3107, 3118, 3121, 3132, 3179, 3181, 3194, 3199, 3220, 3535, 3818
Zero-point energy: 237.6 kcal/mol
Entropy at 298.15 K (vibrations below 60 cm^-1 counted as 60): 643.4 J/(mol K)
Rotational constants (GHz): 0.415, 0.155, 0.137

45
CN(c1cccnc1)[C@H]1CC[C@H](C#CNO)[C@]2(C#N)CCC[C@@H]12 C18H22N4O
H -0.399 3.380 1.293
H 0.682 -1.518 0.369
C -2.538 -1.540 -0.578
N -0.577 -2.024 3.820
C 2.614 1.525 -1.874
H -2.345 -1.023 -1.508
N -1.346 -1.561 0.246
C -2.756 -2.880 3.379
H 5.271 3.111 -2.002
H -3.348 -1.008 -0.074
C 0.261 2.780 -0.694
H 1.081 1.140 -3.224
H -3.652 -3.358 3.750
C 1.518 -0.659 -2.094
C -1.488 -1.911 1.574
H -0.691 1.114 1.950
H 0.045 3.549 -1.434
H 5.993 1.799 0.049
H -1.742 -2.888 5.282
O 5.835 1.604 -0.879
H -0.569 -1.121 -2.351
N -2.076 1.242 -2.611
C 0.241 -1.378 -1.670
H 1.119 0.643 0.449
H 0.380 -2.457 -1.735
C 3.690 2.003 -1.608
H -1.708 3.146 0.152
C -0.485 -1.677 2.539
H -1.890 0.908 0.690
C -0.744 2.755 0.472
H -3.480 -2.733 1.374
C -0.085 -1.010 -0.218
H 1.873 -1.035 -3.053
N 4.858 2.594 -1.237
C 0.184 1.358 -1.274
H -2.885 -2.550 -0.809
C 1.343 0.882 -2.196
H 1.277 2.931 -0.333
H 2.302 -0.871 -1.365
C -1.696 -2.622 4.235
C 0.121 0.514 0.014
C -1.080 1.272 -2.022
C -2.660 -2.524 2.043
H 0.432 -1.171 2.270
C -0.881 1.269 0.891